## Computed conformers of COc1ccc([C@H]2CCCC2=O)cc1 (isolated molecules, atoms numbered as in the SMILES, hydrogens last, machine-learned potential, ±0.004 eV)

conformer	shape	relative energy (eV)
1	C1-O2-C3-C4 -179°; C5-C6-C7-C8 -71°	0.000
2	C1-O2-C3-C4 -2°; C5-C6-C7-C8 -74°	0.004
3	C1-O2-C3-C4 0°; C5-C6-C7-C8 -180°	0.004
4	C1-O2-C3-C4 -180°; C5-C6-C7-C8 -5°	0.016
5	C1-O2-C3-C4 0°; C5-C6-C7-C8 -6°	0.017